Computed conformers (isolated molecules, atoms numbered as in the SMILES, hydrogens last, ±0.1 kcal/mol)

CS[C@@H]1CC[C@H](N)C1=O

| conformer | shape | relative energy (kcal/mol) |
| --- | --- | --- |
| 1 | C1-S2-C3-C4 179°; C5-C6-N7-H19 -176° | 0.00 |
| 2 | C1-S2-C3-C4 177°; C5-C6-N7-H19 -156° | 0.84 |
| 3 | C1-S2-C3-C4 73°; C5-C6-N7-H19 69° | 2.72 |
| 4 | C1-S2-C3-C4 -175°; C5-C6-N7-H19 -176° | 2.82 |
| 5 | C1-S2-C3-C4 -70°; C5-C6-N7-H19 -58° | 2.96 |

CS[C@@H]1CC[C@@H](O)C1=O

| conformer | shape | relative energy (kcal/mol) |
| --- | --- | --- |
| 1 | C1-S2-C3-C4 -175°; C5-C6-O7-H19 132°; hydrogen bond O7-H···O9 2.20 Å | 0.00 |
| 2 | C1-S2-C3-C4 180°; C5-C6-O7-H19 165° | 0.50 |
| 3 | C1-S2-C3-C4 72°; C5-C6-O7-H19 142°; hydrogen bond O7-H···O9 2.26 Å | 1.57 |
| 4 | C1-S2-C3-C4 -61°; C5-C6-O7-H19 141°; hydrogen bond O7-H···O9 2.25 Å | 2.34 |
| 5 | C1-S2-C3-C4 -71°; C5-C6-O7-H19 168° | 3.87 |

19
CS[C@@H]1CC[C@@H](O)C1=O conformer 1, 0.00 kcal/mol
C -2.7793 -1.2621 0.0562
S -1.1231 -1.7597 -0.4454
C -0.3638 -0.1379 -0.6974
C 1.0592 -0.2965 -1.2682
C 1.9365 0.6562 -0.4375
C 1.3306 0.5446 0.9555
O 1.6839 1.5592 1.8491
C -0.1500 0.5568 0.6314
O -0.9771 1.1318 1.2996
H -2.7446 -0.6462 0.9503
H -3.2749 -0.7230 -0.7482
H -3.3265 -2.1783 0.2643
H -1.0131 0.4686 -1.3292
H 1.0928 -0.0808 -2.3323
H 1.3982 -1.3244 -1.1309
H 1.8286 1.6866 -0.7808
H 2.9906 0.3937 -0.4646
H 1.5700 -0.4448 1.3688
H 0.8619 1.8562 2.2594

19
CS[C@@H]1CC[C@@H](O)C1=O conformer 2, 0.50 kcal/mol
C 2.6216 -0.5454 -1.2001
S 0.9023 -0.3567 -1.6999
C 0.0738 -0.9009 -0.1747
C -1.4389 -0.8118 -0.3681
C -1.7552 0.6869 -0.2186
C -0.7961 1.1871 0.8488
O -1.4253 1.0922 2.1197
C 0.3593 0.1768 0.8449
O 1.2976 0.2245 1.6062
H 2.8385 0.0556 -0.3210
H 2.8476 -1.5901 -0.9995
H 3.2244 -0.2001 -2.0362
H 0.4528 -1.8759 0.1233
H -1.7613 -1.2209 -1.3235
H -1.9255 -1.3771 0.4270
H -1.5619 1.2059 -1.1557
H -2.7856 0.8719 0.0746
H -0.4328 2.2002 0.6682
H -0.7353 1.1778 2.7846

19
CS[C@@H]1CC[C@@H](O)C1=O conformer 3, 1.57 kcal/mol
C 0.3839 -0.8007 2.4444
S -1.0105 0.3199 2.2357
C -0.9045 0.6338 0.4663
C -1.3158 -0.5036 -0.4804
C -0.5064 -0.2439 -1.7597
C 0.8509 0.1581 -1.2044
O 1.7006 0.8067 -2.1041
C 0.4846 1.0324 -0.0196
O 1.1806 1.9276 0.3893
H 0.2727 -1.6977 1.8387
H 1.3217 -0.2991 2.2147
H 0.3875 -1.0888 3.4926
H -1.5415 1.5071 0.3057
H -2.3890 -0.5217 -0.6465
H -1.0336 -1.4654 -0.0503
H -0.9204 0.5966 -2.3194
H -0.4572 -1.1064 -2.4191
H 1.3314 -0.7405 -0.7844
H 2.1649 1.4856 -1.5994

19
CS[C@@H]1CC[C@@H](O)C1=O conformer 4, 2.34 kcal/mol
C -0.1753 -0.1461 -3.0937
S -0.3469 -1.3315 -1.7493
C -0.5628 -0.1663 -0.3897
C 0.6004 0.8019 -0.1214
C 0.6019 0.9856 1.4044
C 0.3387 -0.4274 1.8979
O -0.0773 -0.5302 3.2281
C -0.7139 -0.9232 0.9248
O -1.5682 -1.7227 1.2135
H -1.0590 0.4854 -3.1625
H 0.7140 0.4677 -2.9718
H -0.0823 -0.7251 -4.0091
H -1.4976 0.3795 -0.5451
H 1.5350 0.3376 -0.4410
H 0.4910 1.7416 -0.6571
H 1.5314 1.4034 1.7819
H -0.2210 1.6280 1.7230
H 1.2392 -1.0339 1.7158
H -0.7473 -1.2243 3.2513

CS[C@@H]1CC[C@@H](S(C)(=O)=O)C1=O

| conformer | shape | relative energy (kcal/mol) |
| --- | --- | --- |
| 1 | C1-S2-C3-C4 -179°; C5-C6-S7-C8 -177° | 0.00 |
| 2 | C1-S2-C3-C4 -168°; C5-C6-S7-C8 -176° | 2.52 |
| 3 | C1-S2-C3-C4 69°; C5-C6-S7-C8 -176° | 3.26 |
| 4 | C1-S2-C3-C4 -70°; C5-C6-S7-C8 -177° | 3.29 |
| 5 | C1-S2-C3-C4 -63°; C5-C6-S7-C8 -177° | 3.77 |

CS[C@@H]1CC[C@@H]([SiH3])C1=O

| conformer | shape | relative energy (kcal/mol) |
| --- | --- | --- |
| 1 | C1-S2-C3-C4 179° | 0.00 |
| 2 | C1-S2-C3-C4 -170° | 2.12 |
| 3 | C1-S2-C3-C4 73° | 2.72 |
| 4 | C1-S2-C3-C4 -70° | 3.16 |
| 5 | C1-S2-C3-C4 -61° | 3.49 |

CS[C@@H]1CC[C@@H](c2ccc(N)cc2)C1=O

| conformer | shape | relative energy (kcal/mol) |
| --- | --- | --- |
| 1 | C1-S2-C3-C4 180°; C5-C6-C7-C8 -171°; C9-C10-N11-H27 -157° | 0.00 |
| 2 | C1-S2-C3-C4 179°; C5-C6-C7-C8 102°; C9-C10-N11-H27 155° | 0.70 |
| 3 | C1-S2-C3-C4 -171°; C5-C6-C7-C8 6°; C9-C10-N11-H27 157° | 1.01 |
| 4 | C1-S2-C3-C4 73°; C5-C6-C7-C8 -180°; C9-C10-N11-H27 -156° | 1.96 |
| 5 | C1-S2-C3-C4 -60°; C5-C6-C7-C8 -180°; C9-C10-N11-H27 -27° | 2.78 |

C[Si](C)(C)[C@@H]1CC[C@@H](B(O)O)C1=O

| conformer | shape | relative energy (kcal/mol) |
| --- | --- | --- |
| 1 | C1-Si2-C5-C6 -168°; C7-C8-B9-O10 -34°; C8-B9-O10-H29 -179°; C8-B9-O11-H30 -5°; hydrogen bond O11-H···O13 1.92 Å | 0.00 |
| 2 | C1-Si2-C5-C6 -172°; C7-C8-B9-O10 156°; C8-B9-O10-H29 -5°; C8-B9-O11-H30 -178°; hydrogen bond O10-H···O13 2.00 Å | 0.20 |
| 3 | C1-Si2-C5-C6 -169°; C7-C8-B9-O10 -34°; C8-B9-O10-H29 1°; C8-B9-O11-H30 -4°; hydrogen bond O11-H···O13 1.92 Å | 2.85 |